## Calculated conformers (gas phase, atoms numbered as in the SMILES, hydrogens last, machine-learned potential, ±0.4 kJ/mol)

### N[C@H]1C[C@H](Br)C[C@@]1(/N=N/[C@H]1CNCN1)C(=O)N[C@@H]1CCCOCC1

conformer	shape	ΔE (kJ/mol)
1	H25-N1-C2-C3 75°; C6-C7-N8-N9 -13°; N8-N9-C10-C11 121°; C6-C7-C15-O16 46°; C7-C15-N17-C18 -172°	0.0
2	H25-N1-C2-C3 78°; C6-C7-N8-N9 9°; N8-N9-C10-C11 -118°; C6-C7-C15-O16 27°; C7-C15-N17-C18 -176°	8.5
3	H25-N1-C2-C3 164°; C6-C7-N8-N9 -137°; N8-N9-C10-C11 113°; C6-C7-C15-O16 25°; C7-C15-N17-C18 -169°	9.7
4	H25-N1-C2-C3 165°; C6-C7-N8-N9 -125°; N8-N9-C10-C11 117°; C6-C7-C15-O16 -25°; C7-C15-N17-C18 179°; hydrogen bond N17-H···N1 1.92 Å	14.5
5	H25-N1-C2-C3 162°; C6-C7-N8-N9 48°; N8-N9-C10-C11 150°; C6-C7-C15-O16 -124°; C7-C15-N17-C18 176°; hydrogen bond N17-H···N1 2.19 Å	16.2

### N[C@H]1C[C@H](Br)C[C@@]1(/N=N/[C@@H]1CNCN1)C(=O)N[C@H]1CCCOCC1

conformer	shape	ΔE (kJ/mol)
1	H25-N1-C2-C3 176°; C6-C7-N8-N9 -155°; N8-N9-C10-C11 -143°; C6-C7-C15-O16 45°; C7-C15-N17-C18 -173°; hydrogen bond N17-H···N9 2.26 Å	0.0
2	H25-N1-C2-C3 -47°; C6-C7-N8-N9 -57°; N8-N9-C10-C11 107°; C6-C7-C15-O16 63°; C7-C15-N17-C18 -178°	13.0
3	H25-N1-C2-C3 -175°; C6-C7-N8-N9 -160°; N8-N9-C10-C11 -114°; C6-C7-C15-O16 8°; C7-C15-N17-C18 176°; hydrogen bond N17-H···N9 2.10 Å	21.0
4	H25-N1-C2-C3 167°; C6-C7-N8-N9 -49°; N8-N9-C10-C11 -136°; C6-C7-C15-O16 -35°; C7-C15-N17-C18 176°; hydrogen bond N17-H···N1 1.95 Å	23.5

### N[C@H]1C[C@H](Br)NCO[C@]1(O/C(CCO)=N\O)S[C@H]1C[C@H]1Cl

conformer	shape	ΔE (kJ/mol)
1	H22-N1-C2-C3 -65°; O8-C9-O10-C11 -55°; C9-O10-C11-C12 55°; O10-C11-C12-C13 174°; C11-C12-C13-O14 63°; hydrogen bond O14-H···N15 2.17 Å	0.0
2	H22-N1-C2-C3 -79°; O8-C9-O10-C11 -71°; C9-O10-C11-C12 54°; O10-C11-C12-C13 175°; C11-C12-C13-O14 180°	13.1
3	H22-N1-C2-C3 168°; O8-C9-O10-C11 -91°; C9-O10-C11-C12 -109°; O10-C11-C12-C13 -45°; C11-C12-C13-O14 92°; hydrogen bond O14-H···N1 1.95 Å	14.9
4	H22-N1-C2-C3 -179°; O8-C9-O10-C11 -93°; C9-O10-C11-C12 -99°; O10-C11-C12-C13 171°; C11-C12-C13-O14 -70°; hydrogen bond O16-H···O8 1.97 Å	21.1
5	H22-N1-C2-C3 80°; O8-C9-O10-C11 -71°; C9-O10-C11-C12 -94°; O10-C11-C12-C13 -44°; C11-C12-C13-O14 90°; hydrogen bond O14-H···N1 2.07 Å	23.7

### N[C@H]1C[C@H](Br)NCO[C@]1(O/C(CCO)=N\O)S[C@@H]1C[C@H]1Cl

conformer	shape	ΔE (kJ/mol)
1	H22-N1-C2-C3 176°; O8-C9-O10-C11 -84°; C9-O10-C11-C12 -109°; O10-C11-C12-C13 -172°; C11-C12-C13-O14 -63°; hydrogen bond O14-H···N15 2.18 Å; hydrogen bond O16-H···O8 1.83 Å	0.0
2	H22-N1-C2-C3 -57°; O8-C9-O10-C11 32°; C9-O10-C11-C12 -79°; O10-C11-C12-C13 -101°; C11-C12-C13-O14 57°; hydrogen bond N1-H···O16 2.23 Å	8.7
3	H22-N1-C2-C3 68°; O8-C9-O10-C11 -96°; C9-O10-C11-C12 -99°; O10-C11-C12-C13 160°; C11-C12-C13-O14 -64°; hydrogen bond O16-H···O8 1.98 Å	13.0
4	H22-N1-C2-C3 70°; O8-C9-O10-C11 -100°; C9-O10-C11-C12 -99°; O10-C11-C12-C13 -65°; C11-C12-C13-O14 175°; hydrogen bond O16-H···O8 2.03 Å	13.5
5	H22-N1-C2-C3 67°; O8-C9-O10-C11 -45°; C9-O10-C11-C12 79°; O10-C11-C12-C13 -119°; C11-C12-C13-O14 177°	18.2